# Bond lengths and angles (computed, isolated molecules, atoms numbered as in the SMILES, hydrogens last)

## COC(=O)c1cccc(/C=C\CN)c1

| bond | length (Å) |
| --- | --- |
| C1-O2 | 1.431 |
| O2-C3 | 1.342 |
| C3=O4 | 1.207 |
| C3-C5 | 1.487 |
| C5:C6 | 1.394 |
| C6:C7 | 1.387 |
| C7:C8 | 1.391 |
| C8:C9 | 1.398 |
| C9-C10 | 1.471 |
| C10=C11 | 1.340 |
| C11-C12 | 1.497 |
| C12-N13 | 1.464 |
| C9:C14 | 1.397 |
| C14:C5 | 1.391 |
| C1-H15 | 1.087 |
| C1-H16 | 1.087 |
| C1-H17 | 1.084 |
| C6-H18 | 1.080 |
| C7-H19 | 1.081 |
| C8-H20 | 1.081 |
| C10-H21 | 1.084 |
| C11-H22 | 1.084 |
| C12-H23 | 1.093 |
| C12-H24 | 1.094 |
| N13-H25 | 1.011 |
| N13-H26 | 1.012 |
| C14-H27 | 1.081 |

| angle | value (degrees) |
| --- | --- |
| C1-O2-C3 | 114.2 |
| O2-C3-O4 | 123.2 |
| O2-C3-C5 | 112.6 |
| O4-C3-C5 | 124.3 |
| C3-C5-C6 | 117.8 |
| C3-C5-C14 | 121.9 |
| C6-C5-C14 | 120.2 |
| C5-C6-C7 | 119.5 |
| C6-C7-C8 | 120.2 |
| C7-C8-C9 | 120.9 |
| C8-C9-C10 | 122.5 |
| C8-C9-C14 | 118.4 |
| C10-C9-C14 | 119.1 |
| C9-C10-C11 | 127.0 |

## COC(=O)c1cccc(/C=C\CO)c1

| bond | length (Å) |
| --- | --- |
| C1-O2 | 1.431 |
| O2-C3 | 1.343 |
| C3=O4 | 1.206 |
| C3-C5 | 1.487 |
| C5:C6 | 1.393 |
| C6:C7 | 1.389 |
| C7:C8 | 1.389 |
| C8:C9 | 1.399 |
| C9-C10 | 1.471 |
| C10=C11 | 1.340 |
| C11-C12 | 1.498 |
| C12-O13 | 1.422 |
| C9:C14 | 1.396 |
| C14:C5 | 1.394 |
| C1-H15 | 1.087 |
| C1-H16 | 1.084 |
| C1-H17 | 1.086 |
| C6-H18 | 1.080 |
| C7-H19 | 1.081 |
| C8-H20 | 1.082 |
| C10-H21 | 1.084 |
| C11-H22 | 1.084 |
| C12-H23 | 1.090 |
| C12-H24 | 1.092 |
| O13-H25 | 0.959 |
| C14-H26 | 1.079 |

| angle | value (degrees) |
| --- | --- |
| C1-O2-C3 | 114.3 |
| O2-C3-O4 | 123.3 |
| O2-C3-C5 | 112.4 |
| O4-C3-C5 | 124.3 |
| C3-C5-C6 | 117.9 |
| C3-C5-C14 | 121.7 |
| C6-C5-C14 | 120.4 |
| C5-C6-C7 | 119.5 |
| C6-C7-C8 | 120.1 |
| C7-C8-C9 | 121.1 |
| C8-C9-C10 | 119.4 |
| C8-C9-C14 | 118.4 |
| C10-C9-C14 | 122.2 |
| C9-C10-C11 | 126.9 |

## COC(=O)c1cccc(/C=C\CS(C)(=O)=O)c1

| bond | length (Å) |
| --- | --- |
| C1-O2 | 1.433 |
| O2-C3 | 1.341 |
| C3=O4 | 1.206 |
| C3-C5 | 1.488 |
| C5:C6 | 1.393 |
| C6:C7 | 1.388 |
| C7:C8 | 1.390 |
| C8:C9 | 1.398 |
| C9-C10 | 1.475 |
| C10=C11 | 1.339 |
| C11-C12 | 1.493 |
| C12-S13 | 1.787 |
| S13-C14 | 1.767 |
| S13=O15 | 1.434 |
| S13=O16 | 1.433 |
| C9:C17 | 1.395 |
| C17:C5 | 1.393 |
| C1-H18 | 1.087 |
| C1-H19 | 1.084 |
| C1-H20 | 1.086 |
| C6-H21 | 1.080 |
| C7-H22 | 1.080 |
| C8-H23 | 1.083 |
| C10-H24 | 1.084 |
| C11-H25 | 1.082 |
| C12-H26 | 1.091 |
| C12-H27 | 1.087 |
| C14-H28 | 1.087 |
| C14-H29 | 1.087 |
| C14-H30 | 1.086 |
| C17-H31 | 1.080 |

| angle | value (degrees) |
| --- | --- |
| C1-O2-C3 | 114.2 |
| O2-C3-O4 | 123.4 |
| O2-C3-C5 | 112.4 |
| O4-C3-C5 | 124.1 |
| C3-C5-C6 | 117.9 |
| C3-C5-C17 | 121.8 |
| C6-C5-C17 | 120.3 |
| C5-C6-C7 | 119.6 |
| C6-C7-C8 | 120.1 |
| C7-C8-C9 | 120.9 |
| C8-C9-C10 | 119.3 |
| C8-C9-C17 | 118.6 |
| C10-C9-C17 | 122.1 |
| C9-C10-C11 | 126.5 |